Proton affinities of CC(=O)CC#CS (computed, isolated molecules, 298.15 K, ±1.8 kJ/mol)

| ion formed | atom | proton affinity (kJ/mol) |
| --- | --- | --- |
| CC(=[OH+])CC#CS | O | 837 |
| CC(=O)CC#C[SH2+] | S | 742 |